Enthalpies of isomers (computed, gas phase, 298.15 K)

**C5H10O2Si (±0.8 kJ/mol)**

isomer	ΔH relative to the lowest isomer listed (kJ/mol)
CC(=O)O/C=C/C[SiH3]	4
CC(=O)O/C=C\C[SiH3]	0

**C8H13NO3 (±0.9 kJ/mol)**

isomer	ΔH relative to the lowest isomer listed (kJ/mol)
CC(=O)N[C@@H]1C[C@H](O)CCC1=O	5
CC(=O)N[C@@H]1C[C@@H](O)CCC1=O	0

**C11H8F3NO3 (±1.2 kJ/mol)**

isomer	ΔH relative to the lowest isomer listed (kJ/mol)
O=C(O)/C=N\C(=O)Cc1ccc(C(F)(F)F)cc1	1
O=C(O)/C=N/C(=O)Cc1ccc(C(F)(F)F)cc1	0

**C15H30FN5O2 (±1.4 kJ/mol)**

isomer	ΔH relative to the lowest isomer listed (kJ/mol)
CCN[C@@]1(CO[C@@H]2CC[C@H]3OCCNC[C@@H]3N2)CNCN[C@H]1F	22
CCN[C@@]1(CO[C@@H]2CC[C@@H]3OCCNC[C@H]3N2)CNCN[C@@H]1F	18
CCN[C@@]1(CO[C@@H]2CC[C@H]3OCCNC[C@H]3N2)CNCN[C@H]1F	15
CCN[C@@]1(CO[C@H]2CC[C@@H]3OCCNC[C@@H]3N2)CNCN[C@@H]1F	0

**C9H14NO3PS (±3 kJ/mol)**

isomer	ΔH relative to the lowest isomer listed (kJ/mol)
CP(C)[C@@H]1CCc2cc(S(N)(=O)=O)oc21	83
COC[P@@](C)c1ccccc1S(N)(=O)=O	61
C[P@@](CS(N)(=O)=O)c1cccc(CO)c1	0

**C9H14NO3P (±1 kJ/mol)**

isomer	ΔH relative to the lowest isomer listed (kJ/mol)
CC(=O)C[C@@H]1C(=O)NC(=O)[C@@H]1P(C)C	1
CC(=O)C[C@@H]1C(=O)NC(=O)[C@H]1P(C)C	0

**C10H19N5 (±1 kJ/mol)**

isomer	ΔH relative to the lowest isomer listed (kJ/mol)
CN[C@@H]1CCN([C@H](C)c2ccn[nH]2)CN1	2
CN[C@@H]1CCN([C@@H](C)c2ccn[nH]2)CN1	0

**C9H7F3O (±1 kJ/mol)**

isomer	ΔH relative to the lowest isomer listed (kJ/mol)
FC(F)(F)O[C@@H]1C=CC2=CC=C[C@@H]21	10
FC(F)(F)O[C@@H]1C=CC2=CC=C[C@H]21	0